Reaction energies (calculated, isolated molecules, 298.15 K, from a machine-learned potential, ±2 kJ/mol):

reaction: type; ΔH (kJ/mol); Gibbs energy of reaction (kJ/mol)
C=CC=C(C=O)CF + hydroxylamine, NO = C=CC=C(C=NO)CF + water, O: oxime formation; -57.7; -51.2
C=CC=C(C=O)CF + hydrogen, [H][H] = C=CCC(C=O)CF: hydrogenation of the C=C bond; -91.5; -56.6
C=CC=C(C=O)CF + water, O = C=CC(O)C(C=O)CF: addition of water to the C=C bond; -9.8; 37.7
C=CC=C(C=O)CF + hydrogen, [H][H] = C=CC=C(CO)CF: hydrogenation of the C=O bond; -57.2; -22.4
C=CC=C(C=O)CF + hydrogen chloride, Cl = C=CCC(Cl)(C=O)CF: addition of hydrogen chloride to the C=C bond; -27.9; 16.6
C=CC=C(C=O)CF + methane, C = C=C(C=O)CF + propene, C=CC: exchange of groups with methane; 30.4; 22.3
C=CC=C(C=O)CF + 1,3-butadiene, C=CC=C = O=CC(=CC1CC=CCC1)CF: Diels-Alder reaction with 1,3-butadiene; -152.7; -92.1
C=CC=C(C=O)CF + hydrogen bromide, Br = O=CC(=CCCBr)CF: addition of hydrogen bromide to the C=C bond; -54.5; -10.1